Computed reaction enthalpies from bond strengths (isolated molecules, 298.15 K, bond dissociation enthalpies in kcal/mol, machine-learned potential, ±0.6 kcal/mol):

C=CN1CCOC(C(=O)O)C1 + BrBr → C=CN1CCOC(Br)C1 + O=C(O)Br: ΔH -4.0 kcal/mol
  broken: C-C in C=CN1CCOC(C(=O)O)C1 88.9, Br-Br in BrBr 46.0
  formed: C-Br in C=CN1CCOC(Br)C1 70.1, C-Br in O=C(O)Br 68.8